**Reaction thermochemistry, computed (gas phase, 298.15 K, ±0.8 kcal/mol)**

{"reaction": "CCNc1ccccc1 + chlorine (ClCl) = CCNc1ccccc1Cl + hydrogen chloride (Cl)", "type": "chlorination of the aromatic ring", "heat_of_reaction_kcal_per_mol": -31.0}
{"reaction": "CCCOC(=O)Cc1ccc(C)cc1 + nitric acid (O[N+](=O)[O-]) = CCCOC(=O)Cc1ccc(C)c([N+](=O)[O-])c1 + water (O)", "type": "nitration of the aromatic ring with nitric acid", "heat_of_reaction_kcal_per_mol": -28.5}
{"reaction": "C=Cc1cnccc1C(C)C + nitric acid (O[N+](=O)[O-]) = C=Cc1cnc([N+](=O)[O-])cc1C(C)C + water (O)", "type": "nitration of the aromatic ring with nitric acid", "heat_of_reaction_kcal_per_mol": -30.1}
{"reaction": "CC(C)(C)C(CC=O)CC(=O)O + hydrogen peroxide (OO) = CC(C)(C)C(CC(=O)O)CC(=O)O + water (O)", "type": "oxidation of the C(=O)-H group with hydrogen peroxide", "heat_of_reaction_kcal_per_mol": -88.5}